Acidities, computed (isolated molecules, 298.15 K, ±2 kJ/mol):

**C#CC(N)C(=O)NCOC**

ion formed	atom	deprotonation enthalpy (kJ/mol)
C#CC(N)C(=O)[N-]COC	N	1464.4
C#C[C-](N)C(=O)NCOC	C	1469.3
[C-]#CC(N)C(=O)NCOC	C	1517.4
C#CC([NH-])C(=O)NCOC	N	1551.8

**C#CC(N)C(=O)NCS**

ion formed	atom	deprotonation enthalpy (kJ/mol)
C#CC(N)C(=O)NC[S-]	S	1427.0
C#CC(N)C(=O)[N-]CS	N	1445.2
C#C[C-](N)C(=O)NCS	C	1460.4
[C-]#CC(N)C(=O)NCS	C	1512.1

**C#CC(N)C(=O)NC[N+](=O)[O-]**

ion formed	atom	deprotonation enthalpy (kJ/mol)
C#CC(N)C(=O)[N-]C[N+](=O)[O-]	N	1416.7
C#CC(N)C(=O)N[CH-][N+](=O)[O-]	C	1431.7
C#C[C-](N)C(=O)NC[N+](=O)[O-]	C	1438.8
[C-]#CC(N)C(=O)NC[N+](=O)[O-]	C	1498.1

**C#CC(N)C(=O)NCc1ccccc1**

ion formed	atom	deprotonation enthalpy (kJ/mol)
C#CC(N)C(=O)[N-]Cc1ccccc1	N	1459.5
C#C[C-](N)C(=O)NCc1ccccc1	C	1477.1
[C-]#CC(N)C(=O)NCc1ccccc1	C	1519.1
C#CC([NH-])C(=O)NCc1ccccc1	N	1553.3

**C#CCC(N)C(=O)NC**

ion formed	atom	deprotonation enthalpy (kJ/mol)
C#CCC(N)C(=O)[N-]C	N	1489.0
[C-]#CCC(N)C(=O)NC	C	1532.4
C#CC[C-](N)C(=O)NC	C	1565.1
C#CCC([NH-])C(=O)NC	N	1570.5

**C#CCNC(=O)C(N)C#C**

ion formed	atom	deprotonation enthalpy (kJ/mol)
C#CC[N-]C(=O)C(N)C#C	N	1453.9
C#CCNC(=O)[C-](N)C#C	C	1475.2
[C-]#CC(N)C(=O)NCC#C	C	1519.2
[C-]#CCNC(=O)C(N)C#C	C	1538.5